**Geometry and vibrations, computed (gas phase, Å, at the energy minimum)**

**C#C[C@H]1[C@@H](CO)N(P(C)C)[C@@]2(S(C)(=O)=O)CCNC[C@H]12, C13H23N2O3PS**

Vibrational wavenumbers, cm⁻¹: 46, 58, 70, 77, 96, 113, 143, 147, 162, 182, 193, 206, 217, 222, 231, 236, 254, 259, 270, 293, 302, 314, 344, 360, 368, 379, 400, 409, 438, 445, 457, 485, 529, 538, 564, 594, 633, 645, 657, 664, 694, 720, 761, 784, 823, 827, 841, 870, 874, 899, 916, 953, 966, 970, 976, 978, 994, 1041, 1057, 1076, 1087, 1110, 1122, 1137, 1156, 1162, 1174, 1194, 1198, 1210, 1224, 1259, 1281, 1302, 1310, 1315, 1321, 1330, 1341, 1343, 1351, 1356, 1365, 1386, 1396, 1409, 1430, 1440, 1456, 1463, 1466, 1470, 1477, 1484, 1487, 1499, 1506, 1511, 1523, 2167, 2988, 3014, 3017, 3030, 3031, 3053, 3054, 3055, 3069, 3082, 3087, 3102, 3112, 3113, 3114, 3129, 3142, 3144, 3160, 3179, 3456, 3543, 3806
Zero-point energy: 225.5 kcal/mol
Entropy at 298.15 K (vibrations below 60 cm^-1 counted as 60): 624.9 J/(mol K)
Rotational constants (GHz): 0.352, 0.316, 0.229

43
C#C[C@H]1[C@@H](CO)N(P(C)C)[C@@]2(S(C)(=O)=O)CCNC[C@H]12
C 2.64 -0.53 -3.48
C 2.09 -0.57 -2.40
C 1.40 -0.64 -1.12
C 1.44 0.66 -0.26
C 1.70 1.92 -1.08
O 3.06 2.06 -1.43
N 0.11 0.72 0.38
P -0.27 1.61 1.80
C 1.37 1.91 2.57
C -0.63 3.31 1.21
C -0.63 -0.49 0.11
S -0.12 -1.79 1.39
C -1.32 -1.71 2.69
O -0.20 -3.12 0.83
O 1.13 -1.35 1.94
C -2.15 -0.39 0.04
C -2.73 -1.66 -0.60
N -2.15 -1.86 -1.93
C -0.70 -2.08 -1.92
C -0.11 -0.84 -1.28
H 3.12 -0.50 -4.42
H 1.82 -1.46 -0.54
H 2.23 0.57 0.48
H 1.05 1.93 -1.97
H 1.45 2.79 -0.49
H 3.27 1.38 -2.07
H 2.07 2.39 1.89
H 1.78 0.96 2.91
H 1.21 2.55 3.43
H -1.46 3.26 0.50
H 0.21 3.81 0.74
H -0.96 3.89 2.07
H -0.90 -2.36 3.46
H -1.39 -0.69 3.05
H -2.27 -2.10 2.35
H -2.37 0.46 -0.60
H -2.60 -0.21 1.01
H -2.56 -2.52 0.06
H -3.80 -1.53 -0.72
H -2.61 -2.65 -2.38
H -0.35 -2.15 -2.95
H -0.40 -2.98 -1.38
H -0.47 -0.00 -1.89

**C=CCN(C)C(=O)CCO, C7H13NO2**

Vibrational wavenumbers, cm⁻¹: 29, 44, 70, 90, 107, 164, 188, 231, 305, 331, 360, 435, 458, 513, 579, 594, 625, 688, 773, 904, 925, 935, 946, 968, 1016, 1029, 1075, 1108, 1118, 1147, 1172, 1221, 1244, 1263, 1310, 1322, 1365, 1384, 1403, 1441, 1454, 1459, 1460, 1476, 1489, 1505, 1510, 1539, 1693, 1696, 3030, 3032, 3038, 3058, 3088, 3104, 3105, 3131, 3141, 3163, 3164, 3236, 3767
Zero-point energy: 124.7 kcal/mol
Entropy at 298.15 K (vibrations below 60 cm^-1 counted as 60): 446.8 J/(mol K)
Rotational constants (GHz): 3.039, 0.651, 0.588

23
C=CCN(C)C(=O)CCO
C 2.96 -1.32 1.74
C 1.99 -0.44 1.50
C 1.81 0.27 0.19
N 0.55 -0.09 -0.44
C 0.47 -1.40 -1.06
C -0.55 0.67 -0.17
O -0.46 1.69 0.52
C -1.88 0.24 -0.76
C -3.00 1.16 -0.31
O -2.80 2.48 -0.76
H 3.69 -1.56 0.99
H 3.05 -1.81 2.70
H 1.26 -0.20 2.27
H 2.62 -0.00 -0.49
H 1.81 1.34 0.34
H -0.34 -1.44 -1.78
H 0.34 -2.19 -0.32
H 1.40 -1.58 -1.59
H -1.81 0.24 -1.85
H -2.10 -0.79 -0.45
H -3.08 1.13 0.78
H -3.94 0.82 -0.74
H -2.00 2.78 -0.32

**CC(=O)CC(=O)Nc1cccc(F)c1, C10H10FNO2**

Vibrational wavenumbers, cm⁻¹: 19, 38, 66, 73, 109, 159, 186, 240, 258, 291, 329, 375, 452, 461, 470, 523, 530, 570, 604, 625, 694, 708, 750, 790, 798, 837, 886, 908, 909, 964, 982, 985, 1009, 1020, 1051, 1102, 1167, 1182, 1198, 1213, 1276, 1290, 1313, 1352, 1356, 1402, 1450, 1471, 1484, 1488, 1524, 1602, 1658, 1663, 1750, 1766, 3042, 3044, 3114, 3133, 3170, 3182, 3203, 3225, 3259, 3506
Zero-point energy: 116.2 kcal/mol
Entropy at 298.15 K (vibrations below 60 cm^-1 counted as 60): 477.7 J/(mol K)
Rotational constants (GHz): 1.633, 0.328, 0.279

24
CC(=O)CC(=O)Nc1cccc(F)c1
C 4.32 0.16 0.03
C 2.90 -0.24 0.31
O 2.44 -1.28 -0.10
C 2.10 0.72 1.17
C 0.63 0.96 0.81
O 0.14 2.05 1.02
N -0.02 -0.13 0.32
C -1.35 -0.21 -0.11
C -1.75 -1.40 -0.71
C -3.05 -1.56 -1.16
C -3.98 -0.53 -1.02
C -3.56 0.63 -0.42
F -4.44 1.64 -0.27
C -2.27 0.83 0.04
H 4.32 1.07 -0.58
H 4.84 0.40 0.96
H 4.84 -0.63 -0.50
H 2.57 1.70 1.21
H 2.12 0.32 2.19
H 0.57 -0.93 0.14
H -1.03 -2.21 -0.83
H -3.35 -2.49 -1.63
H -5.00 -0.63 -1.36
H -1.99 1.77 0.50

**O=C(CCl)C(=O)[C@H]1CO1, C5H5ClO3**

Vibrational wavenumbers, cm⁻¹: 37, 59, 98, 133, 164, 254, 288, 359, 442, 505, 615, 646, 756, 822, 873, 885, 929, 973, 1092, 1122, 1171, 1175, 1200, 1256, 1277, 1333, 1403, 1460, 1518, 1758, 1777, 3102, 3129, 3169, 3184, 3239
Zero-point energy: 60.3 kcal/mol
Entropy at 298.15 K (vibrations below 60 cm^-1 counted as 60): 402.3 J/(mol K)
Rotational constants (GHz): 2.046, 0.989, 0.959

14
O=C(CCl)C(=O)[C@H]1CO1
O 1.25 -1.30 0.19
C 0.23 -1.00 -0.36
C -0.19 -1.56 -1.70
Cl -0.60 -0.21 -2.78
C -0.82 -0.11 0.33
O -1.94 -0.54 0.44
C -0.40 1.21 0.87
C 0.90 1.40 1.53
O 0.69 1.82 0.19
H 0.64 -2.12 -2.13
H -1.07 -2.18 -1.59
H -1.23 1.86 1.13
H 0.98 2.20 2.25
H 1.56 0.55 1.64